## Bond dissociation enthalpies of OCN1CCOC(Cc2ccccc2)C1, calculated (isolated molecules, 298.15 K, ±0.6 kcal/mol)

| bond | radicals formed | bond dissociation enthalpy (kcal/mol) |
| --- | --- | --- |
| C-O | [OH] (hydroxyl radical) + [CH2]N1CCOC(Cc2ccccc2)C1 | 90.6 |
| C-N | [CH2]O + c1ccc(CC2C[N]CCO2)cc1 | 82.2 |
| C-C | OCN1C[CH]OCC1 + [CH2]c1ccccc1 (benzyl radical) | 77.5 |
| C-C | [CH2]C1CN(CO)CCO1 + [c]1ccccc1 (phenyl radical) | 104.1 |
| O-H | [O]CN1CCOC(Cc2ccccc2)C1 + [H] (hydrogen atom) | 104.8 |
| C-H | O[CH]N1CCOC(Cc2ccccc2)C1 + [H] (hydrogen atom) | 93.9 |
| C-H | OCN1[CH]COC(Cc2ccccc2)C1 + [H] (hydrogen atom) | 93.4 |
| C-H | OCN1C[CH]OC(Cc2ccccc2)C1 + [H] (hydrogen atom) | 99.3 |
| C-H | OCN1CCO[C](Cc2ccccc2)C1 + [H] (hydrogen atom) | 95.8 |
| C-H | OCN1CCOC([CH]c2ccccc2)C1 + [H] (hydrogen atom) | 93.7 |
| C-H | OCN1CCOC(Cc2[c]cccc2)C1 + [H] (hydrogen atom) | 112.7 |
| C-H | OCN1CCOC(Cc2c[c]ccc2)C1 + [H] (hydrogen atom) | 112.5 |
| C-H | OCN1CCOC(Cc2cc[c]cc2)C1 + [H] (hydrogen atom) | 112.9 |
| C-H | OCN1[CH]C(Cc2ccccc2)OCC1 + [H] (hydrogen atom) | 94.3 |